Calculated electron affinities of radicals (isolated molecules, 298.15 K, ±2 kJ/mol)

radical	anion	electron affinity (kJ/mol)
CC(C)CC=CCC[NH]	CC(C)CC=CCC[NH-]	84.4